# Bonds broken and formed (computed, isolated molecules, 298.15 K, bond dissociation enthalpies in kcal/mol, ±0.6 kcal/mol)

N#CCC(=O)C=CCCc1ccccc1 + C -> CCc1ccccc1 + CC=CC(=O)CC#N: ΔH 4.2 kcal/mol
  broken: C-C in N#CCC(=O)C=CCCc1ccccc1 61.3, C-H in C 104.7
  formed: C-C in CCc1ccccc1 77.5, C-H in CC=CC(=O)CC#N 84.3

N#CCC=CC(=O)CBr + N -> NBr + CC(=O)C=CCC#N: ΔH 21.1 kcal/mol
  broken: Br-C in N#CCC=CC(=O)CBr 61.7, N-H in N 107.2
  formed: Br-N in NBr 52.1, C-H in CC(=O)C=CCC#N 95.7